Proton affinities, computed (isolated molecules, 298.15 K, ±0.5 kcal/mol)

**CNS(=O)(=O)CCc1ccccc1**

ion formed: atom | proton affinity (kcal/mol)
- CNS(=O)(=[OH+])CCc1ccccc1: O | 201.6

**CNS(=O)(=O)CCl**

- CNS(=O)(=[OH+])CCl: O | 186.9

**CNS(=O)(=O)CN**

- CNS(=O)(=O)C[NH3+]: N | 208.6
- CNS(=O)(=[OH+])CN: O | 197.3

**CNS(=O)(=O)CN(C)C**

- CNS(=O)(=O)C[NH+](C)C: N | 222.6